# Effects of one substituent (computed, gas phase, 298.15 K, machine-learned potential, ±0.02 eV)

## Bond dissociation enthalpy

substituent,molecule,product,bond dissociation enthalpy (eV)
bromo,FC(F)(F)OC(Br)CBr,FC(F)(F)O[CH]CBr + [Br],2.785
nitro,O=[N+]([O-])CC(Br)OC(F)(F)F,O=[N+]([O-])C[CH]OC(F)(F)F + [Br],2.845
trifluoromethoxy,FC(F)(F)OCC(Br)OC(F)(F)F,FC(F)(F)O[CH]COC(F)(F)F + [Br],2.907
formyl,O=CCC(Br)OC(F)(F)F,O=CC[CH]OC(F)(F)F + [Br],2.916
H,CC(Br)OC(F)(F)F,C[CH]OC(F)(F)F + [Br],2.928
methyl,CCC(Br)OC(F)(F)F,CC[CH]OC(F)(F)F + [Br],2.967
amino,NCC(Br)OC(F)(F)F,NC[CH]OC(F)(F)F + [Br],2.987

## Deprotonation enthalpy

substituent,molecule,product,deprotonation enthalpy (eV)
nitro,CC(C)CC#CC[N+](=O)[O-],CC(C)CC#C[CH-][N+](=O)[O-],14.790
formyl,CC(C)CC#CCC=O,CC(C)CC#C[CH-]C=O,15.122
acetyl,CC(=O)CC#CCC(C)C,CC(=O)[CH-]C#CCC(C)C,15.249
methylsulfonyl,CC(C)CC#CCS(C)(=O)=O,CC(C)CC#C[CH-]S(C)(=O)=O,15.262
carboxy,CC(C)CC#CCC(=O)O,CC(C)CC#C[CH-]C(=O)O,15.278
cyano,CC(C)CC#CCC#N,CC(C)CC#C[CH-]C#N,15.296
methoxycarbonyl,COC(=O)CC#CCC(C)C,COC(=O)[CH-]C#CCC(C)C,15.402
carbamoyl,CC(C)CC#CCC(N)=O,CC(C)CC#C[CH-]C(N)=O,15.519

substituent,molecule,product,deprotonation enthalpy (eV)
nitro,NC(S)C(=O)NC[N+](=O)[O-],N[C-](S)C(=O)NC[N+](=O)[O-],15.242
cyano,N#CCNC(=O)C(N)S,N#CCNC(=O)[C-](N)S,15.372
carbamoyl,NC(=O)CNC(=O)C(N)S,NC(=O)CNC(=O)[C-](N)S,15.384
fluoro,NC(S)C(=O)NCF,N[C-](S)C(=O)NCF,15.469
trifluoromethyl,NC(S)C(=O)NCC(F)(F)F,N[C-](S)C(=O)NCC(F)(F)F,15.505
acetyl,CC(=O)CNC(=O)C(N)S,CC(=O)CNC(=O)[C-](N)S,15.545
formyl,NC(S)C(=O)NCC=O,N[C-](S)C(=O)NCC=O,15.597
acetoxy,CC(=O)OCNC(=O)C(N)S,CC(=O)OCNC(=O)[C-](N)S,15.606
2-thienyl,NC(S)C(=O)NCc1cccs1,N[C-](S)C(=O)NCc1cccs1,15.697
methylthio,CSCNC(=O)C(N)S,CSCNC(=O)[C-](N)S,15.699
ethynyl,C#CCNC(=O)C(N)S,C#CCNC(=O)[C-](N)S,15.755
amino,NCNC(=O)C(N)S,NCNC(=O)[C-](N)S,15.756
vinyl,C=CCNC(=O)C(N)S,C=CCNC(=O)[C-](N)S,15.765
methoxycarbonyl,COC(=O)CNC(=O)C(N)S,COC(=O)CNC(=O)[C-](N)S,15.779
aminomethyl,NCCNC(=O)C(N)S,NCCNC(=O)[C-](N)S,15.788
dimethylamino,CN(C)CNC(=O)C(N)S,CN(C)CNC(=O)[C-](N)S,15.794
tert-butyl,CC(C)(C)CNC(=O)C(N)S,CC(C)(C)CNC(=O)[C-](N)S,15.797
phenyl,NC(S)C(=O)NCc1ccccc1,N[C-](S)C(=O)NCc1ccccc1,15.809
ethyl,CCCNC(=O)C(N)S,CCCNC(=O)[C-](N)S,15.852
H,CNC(=O)C(N)S,CNC(=O)[C-](N)S,15.889